Computed enthalpies of homolysis of OCCC=Cc1cccc(Cl)c1 (gas phase, 298.15 K, ±2 kJ/mol)

bond	radicals formed	enthalpy of homolysis (kJ/mol)
C-O	[OH] (hydroxyl radical) + [CH2]CC=Cc1cccc(Cl)c1	399
C-C	[CH2]O + [CH2]C=Cc1cccc(Cl)c1	287
C-C	[CH2]CO + [CH]=Cc1cccc(Cl)c1	428
C-C	[CH]=CCCO + Clc1c[c]ccc1	490
C-Cl	OCCC=Cc1c[c]ccc1 + [Cl] (chlorine atom)	405
O-H	[O]CCC=Cc1cccc(Cl)c1 + [H] (hydrogen atom)	444
C-H	O[CH]CC=Cc1cccc(Cl)c1 + [H] (hydrogen atom)	398
C-H	OC[CH]C=Cc1cccc(Cl)c1 + [H] (hydrogen atom)	349
C-H	OCC[C]=Cc1cccc(Cl)c1 + [H] (hydrogen atom)	452
C-H	OCCC=[C]c1cccc(Cl)c1 + [H] (hydrogen atom)	437
C-H	OCCC=Cc1[c]ccc(Cl)c1 + [H] (hydrogen atom)	472
C-H	OCCC=Cc1c[c]cc(Cl)c1 + [H] (hydrogen atom)	473
C-H	OCCC=Cc1cc[c]c(Cl)c1 + [H] (hydrogen atom)	481
C-H	OCCC=Cc1[c]c(Cl)ccc1 + [H] (hydrogen atom)	476